Calculated conformers (isolated molecules, atoms numbered as in the SMILES, hydrogens last, from a machine-learned potential, ±0.004 eV)

**NS(=O)(=O)c1ccccc1O**

conformer	shape	relative energy (eV)
1	H12-N1-S2-O3 -50°; N1-S2-C5-C6 -95°; C9-C10-O11-H18 -164°; hydrogen bond O11-H···O4 1.82 Å	0.000
2	H12-N1-S2-O3 145°; N1-S2-C5-C6 -77°; C9-C10-O11-H18 -173°; hydrogen bond O11-H···O4 1.77 Å	0.035
3	H12-N1-S2-O3 3°; N1-S2-C5-C6 180°; C9-C10-O11-H18 -179°	0.207
4	H12-N1-S2-O3 18°; N1-S2-C5-C6 -124°; C9-C10-O11-H18 -3°	0.240

**NS(=O)(=O)c1ccccc1S(=O)(=O)CCOC(F)F**

conformer	shape	relative energy (eV)
1	H20-N1-S2-O3 53°; N1-S2-C5-C6 -112°; C9-C10-S11-O12 141°; C10-S11-C14-C15 -174°; S11-C14-C15-O16 -175°; hydrogen bond N1-H···O12 1.94 Å	0.000
2	H20-N1-S2-O3 174°; N1-S2-C5-C6 111°; C9-C10-S11-O12 -8°; C10-S11-C14-C15 -24°; S11-C14-C15-O16 -62°; hydrogen bond N1-H···O13 1.92 Å	0.021
3	H20-N1-S2-O3 30°; N1-S2-C5-C6 -109°; C9-C10-S11-O12 143°; C10-S11-C14-C15 -175°; S11-C14-C15-O16 177°; hydrogen bond N1-H···O12 2.02 Å	0.054
4	H20-N1-S2-O3 -106°; N1-S2-C5-C6 -117°; C9-C10-S11-O12 164°; C10-S11-C14-C15 -63°; S11-C14-C15-O16 76°; hydrogen bond N1-H···O12 2.01 Å	0.063

**NS(=O)(=O)c1ccccn1**

conformer	shape	relative energy (eV)
1	H11-N1-S2-O3 -177°; N1-S2-C5-C6 -139°	0.000
2	H11-N1-S2-O3 -118°; N1-S2-C5-C6 -125°	0.059
3	H11-N1-S2-O3 -130°; N1-S2-C5-C6 0°	0.167

**NS(=O)(=O)c1cccnc1**

conformer	shape	relative energy (eV)
1	H11-N1-S2-O3 4°; N1-S2-C5-C6 -85°	0.000
2	H11-N1-S2-O3 -47°; N1-S2-C5-C6 -92°	0.008

**NS(=O)(=O)c1cccnc1[C@H](O)S(N)(=O)=O**

conformer	shape	relative energy (eV)
1	H17-N1-S2-O3 -32°; N1-S2-C5-C6 85°; N9-C10-C11-O12 23°; C10-C11-O12-H23 -26°; C10-C11-S13-N14 176°; hydrogen bond N1-H···O16 1.97 Å; hydrogen bond O12-H···N9 1.97 Å	0.000
2	H17-N1-S2-O3 -56°; N1-S2-C5-C6 89°; N9-C10-C11-O12 24°; C10-C11-O12-H23 -27°; C10-C11-S13-N14 72°; hydrogen bond N1-H···O16 1.94 Å; hydrogen bond O12-H···N9 1.98 Å	0.067
3	H17-N1-S2-O3 -34°; N1-S2-C5-C6 80°; N9-C10-C11-O12 23°; C10-C11-O12-H23 -19°; C10-C11-S13-N14 74°; hydrogen bond N1-H···O15 2.02 Å; hydrogen bond O12-H···N9 1.95 Å	0.078
4	H17-N1-S2-O3 171°; N1-S2-C5-C6 -77°; N9-C10-C11-O12 -118°; C10-C11-O12-H23 -59°; C10-C11-S13-N14 128°; hydrogen bond N1-H···O15 1.97 Å; hydrogen bond O12-H···O4 1.82 Å; hydrogen bond N14-H···O4 2.15 Å	0.176

**NS(=O)(=O)c1cccnc1/N=C/c1ccccc1**

conformer	shape	relative energy (eV)
1	H19-N1-S2-O3 -167°; N1-S2-C5-C6 -126°; N9-C10-N11-C12 -29°; N11-C12-C13-C14 12°; hydrogen bond N1-H···N11 2.23 Å	0.000
2	H19-N1-S2-O3 28°; N1-S2-C5-C6 -126°; N9-C10-N11-C12 13°; N11-C12-C13-C14 -171°	0.092
3	H19-N1-S2-O3 131°; N1-S2-C5-C6 -4°; N9-C10-N11-C12 31°; N11-C12-C13-C14 178°	0.228